Conformers, computed (isolated molecules, atoms numbered as in the SMILES, hydrogens last, ±0.004 eV):

N[C@H]1CSC[C@H]2CSCC[C@]21NCc1ccccc1:

conformer: shape | relative energy (eV)
1: H20-N1-C2-C3 -41°; C10-C11-N12-C13 -69°; C11-N12-C13-C14 163°; N12-C13-C14-C15 -99°; N1 on C2 axial; C7 on C6 axial; C10 on C11 equatorial; N12 on C11 axial; C5 on C6 equatorial; N12 on C11 equatorial; C2 on C11 axial | 0.000
2: H20-N1-C2-C3 -42°; C10-C11-N12-C13 -66°; C11-N12-C13-C14 -102°; N12-C13-C14-C15 131°; N1 on C2 axial; C7 on C6 axial; C10 on C11 equatorial; N12 on C11 axial; C5 on C6 equatorial; N12 on C11 equatorial; C2 on C11 axial | 0.003
3: H20-N1-C2-C3 -43°; C10-C11-N12-C13 64°; C11-N12-C13-C14 -179°; N12-C13-C14-C15 55°; N1 on C2 axial; C7 on C6 axial; C10 on C11 equatorial; N12 on C11 axial; C5 on C6 equatorial; N12 on C11 equatorial; C2 on C11 axial | 0.069
4: H20-N1-C2-C3 -175°; C10-C11-N12-C13 -171°; C11-N12-C13-C14 -88°; N12-C13-C14-C15 -54° | 0.077
5: H20-N1-C2-C3 -51°; C10-C11-N12-C13 -171°; C11-N12-C13-C14 -180°; N12-C13-C14-C15 -92° | 0.105

N[C@H]1CSC[C@H]2CSCC[C@@]21NCc1ccccc1:

1: H20-N1-C2-C3 169°; C10-C11-N12-C13 -51°; C11-N12-C13-C14 -176°; N12-C13-C14-C15 113°; N1 on C2 equatorial; C7 on C6 equatorial; C10 on C11 equatorial; N12 on C11 axial; C5 on C6 equatorial; N12 on C11 axial; C2 on C11 equatorial | 0.000
2: H20-N1-C2-C3 72°; C10-C11-N12-C13 -47°; C11-N12-C13-C14 -119°; N12-C13-C14-C15 -52°; N1 on C2 equatorial; C7 on C6 equatorial; C10 on C11 equatorial; N12 on C11 axial; C5 on C6 equatorial; N12 on C11 axial; C2 on C11 equatorial | 0.063
3: H20-N1-C2-C3 72°; C10-C11-N12-C13 -46°; C11-N12-C13-C14 106°; N12-C13-C14-C15 -137°; N1 on C2 equatorial; C7 on C6 equatorial; C10 on C11 equatorial; N12 on C11 axial; C5 on C6 equatorial; N12 on C11 axial; C2 on C11 equatorial | 0.075
4: H20-N1-C2-C3 -61°; C10-C11-N12-C13 -45°; C11-N12-C13-C14 -176°; N12-C13-C14-C15 115°; N1 on C2 equatorial; C7 on C6 equatorial; C10 on C11 equatorial; N12 on C11 axial; C5 on C6 equatorial; N12 on C11 axial; C2 on C11 equatorial | 0.075
5: H20-N1-C2-C3 164°; C10-C11-N12-C13 34°; C11-N12-C13-C14 89°; N12-C13-C14-C15 45°; N1 on C2 equatorial; C7 on C6 equatorial; C10 on C11 equatorial; N12 on C11 axial; C5 on C6 equatorial; N12 on C11 axial; C2 on C11 equatorial; hydrogen bond N12-H···N1 2.18 Å | 0.119

N[C@H]1CSC[C@@H]2CSCC[C@]21NCc1ccccc1:

1: H20-N1-C2-C3 -39°; C10-C11-N12-C13 56°; C11-N12-C13-C14 -171°; N12-C13-C14-C15 -65°; N1 on C2 axial; C7 on C6 equatorial; C10 on C11 equatorial; N12 on C11 axial; C5 on C6 equatorial; N12 on C11 axial; C2 on C11 equatorial | 0.000
2: H20-N1-C2-C3 180°; C10-C11-N12-C13 59°; C11-N12-C13-C14 -171°; N12-C13-C14-C15 -52°; N1 on C2 axial; C7 on C6 equatorial; C10 on C11 equatorial; N12 on C11 axial; C5 on C6 equatorial; N12 on C11 axial; C2 on C11 equatorial | 0.037
3: H20-N1-C2-C3 -40°; C10-C11-N12-C13 55°; C11-N12-C13-C14 100°; N12-C13-C14-C15 -128°; N1 on C2 axial; C7 on C6 equatorial; C10 on C11 equatorial; N12 on C11 axial; C5 on C6 equatorial; N12 on C11 axial; C2 on C11 equatorial | 0.051
4: H20-N1-C2-C3 -56°; C10-C11-N12-C13 -82°; C11-N12-C13-C14 173°; N12-C13-C14-C15 56°; N1 on C2 axial; C7 on C6 equatorial; C10 on C11 equatorial; N12 on C11 axial; C5 on C6 equatorial; N12 on C11 axial; C2 on C11 equatorial | 0.281
5: H20-N1-C2-C3 76°; C10-C11-N12-C13 68°; C11-N12-C13-C14 -83°; N12-C13-C14-C15 -52° | 0.304

N[C@H]1CSC[C@@H]2CSCC[C@@]21NCc1ccccc1:

1: H20-N1-C2-C3 -30°; C10-C11-N12-C13 -46°; C11-N12-C13-C14 -63°; N12-C13-C14-C15 -63°; N1 on C2 axial; C7 on C6 equatorial; C10 on C11 axial; N12 on C11 equatorial; C5 on C6 axial; N12 on C11 axial; C2 on C11 equatorial; hydrogen bond N12-H···N1 2.28 Å | 0.000
2: H20-N1-C2-C3 -157°; C10-C11-N12-C13 -54°; C11-N12-C13-C14 174°; N12-C13-C14-C15 72°; N1 on C2 axial; C7 on C6 equatorial; C10 on C11 axial; N12 on C11 equatorial; C5 on C6 axial; N12 on C11 axial; C2 on C11 equatorial; hydrogen bond N1-H···N12 2.24 Å | 0.028
3: H20-N1-C2-C3 -157°; C10-C11-N12-C13 -57°; C11-N12-C13-C14 170°; N12-C13-C14-C15 -122°; N1 on C2 axial; C7 on C6 equatorial; C10 on C11 axial; N12 on C11 equatorial; C5 on C6 axial; N12 on C11 axial; C2 on C11 equatorial; hydrogen bond N1-H···N12 2.27 Å | 0.034
4: H20-N1-C2-C3 -157°; C10-C11-N12-C13 -56°; C11-N12-C13-C14 89°; N12-C13-C14-C15 -115°; N1 on C2 axial; C7 on C6 equatorial; C10 on C11 axial; N12 on C11 equatorial; C5 on C6 axial; N12 on C11 axial; C2 on C11 equatorial; hydrogen bond N1-H···N12 2.24 Å | 0.113

N#C[C@H]1C[C@H](CN)C(=O)O1:

1: C4-C5-C6-N7 -60°; C5-C6-N7-H17 -80° | 0.000
2: C4-C5-C6-N7 172°; C5-C6-N7-H17 65° | 0.061
3: C4-C5-C6-N7 60°; C5-C6-N7-H17 71° | 0.076
4: C4-C5-C6-N7 177°; C5-C6-N7-H17 -65° | 0.076
5: C4-C5-C6-N7 -62°; C5-C6-N7-H17 -61° | 0.086

CC/C(=N/OC(=O)OC)c1cccc(P(C)C)n1:

1: C1-C2-C3-N4 -119°; C3-N4-O5-C6 176°; N4-O5-C6-O7 -1°; O5-C6-O8-C9 180°; C2-C3-C10-C11 -138° | 0.000
2: C1-C2-C3-N4 -1°; C3-N4-O5-C6 -175°; N4-O5-C6-O7 2°; O5-C6-O8-C9 -179°; C2-C3-C10-C11 134° | 0.020
3: C1-C2-C3-N4 3°; C3-N4-O5-C6 176°; N4-O5-C6-O7 -1°; O5-C6-O8-C9 179°; C2-C3-C10-C11 -132° | 0.021
4: C1-C2-C3-N4 -87°; C3-N4-O5-C6 -173°; N4-O5-C6-O7 3°; O5-C6-O8-C9 -179°; C2-C3-C10-C11 147° | 0.039
5: C1-C2-C3-N4 86°; C3-N4-O5-C6 167°; N4-O5-C6-O7 -6°; O5-C6-O8-C9 178°; C2-C3-C10-C11 -146° | 0.044